# Bond lengths and angles (calculated, gas phase, atoms numbered as in the SMILES, hydrogens last)

## C#C/C=C/[C@@H]1C[C@H]1N

bond: length (Å)
C1#C2: 1.208
C2-C3: 1.425
C3=C4: 1.341
C4-C5: 1.475
C5-C6: 1.503
C6-C7: 1.497
C7-N8: 1.437
C7-C5: 1.512

angle: value (degrees)
C1-C2-C3: 178.5
C2-C3-C4: 123.1
C3-C4-C5: 125.3
C4-C5-C6: 122.3
C4-C5-C7: 119.7
C6-C5-C7: 59.5
C5-C6-C7: 60.5
C6-C7-N8: 116.8
C6-C7-C5: 59.9
N8-C7-C5: 116.9

## C#C/C=C\[C@@H]1C[C@@H]1N

bond: length (Å)
C1#C2: 1.209
C2-C3: 1.426
C3=C4: 1.343
C4-C5: 1.465
C5-C6: 1.516
C6-C7: 1.491
C7-N8: 1.437
C7-C5: 1.515

angle: value (degrees)
C1-C2-C3: 178.9
C2-C3-C4: 123.9
C3-C4-C5: 124.5
C4-C5-C6: 119.2
C4-C5-C7: 119.9
C6-C5-C7: 58.9
C5-C6-C7: 60.5
C6-C7-N8: 116.7
C6-C7-C5: 60.6
N8-C7-C5: 117.5

## CN(C)COC(=O)NC[N+](=O)[O-]

bond: length (Å)
C1-N2: 1.455
N2-C3: 1.453
N2-C4: 1.404
C4-O5: 1.482
O5-C6: 1.337
C6=O7: 1.204
C6-N8: 1.382
N8-C9: 1.405
C9-N10: 1.531
N10=O11: 1.216
N10-O12: 1.218

angle: value (degrees)
C1-N2-C3: 112.1
C1-N2-C4: 114.7
C3-N2-C4: 114.1
N2-C4-O5: 113.6
C4-O5-C6: 116.2
O5-C6-O7: 126.7
O5-C6-N8: 110.3
O7-C6-N8: 123.0
C6-N8-C9: 121.8
N8-C9-N10: 113.5
C9-N10-O11: 118.5
C9-N10-O12: 115.2
O11-N10-O12: 126.2

## acetamidocyclohexane, CC(=O)NC1CCCCC1

bond: length (Å)
C1-C2: 1.509
C2=O3: 1.220
C2-N4: 1.358
N4-C5: 1.452
C5-C6: 1.526
C6-C7: 1.525
C7-C8: 1.525
C8-C9: 1.525
C9-C10: 1.526
C10-C5: 1.521

angle: value (degrees)
C1-C2-O3: 121.9
C1-C2-N4: 115.8
O3-C2-N4: 122.3
C2-N4-C5: 121.8
N4-C5-C6: 111.8
N4-C5-C10: 110.0
C6-C5-C10: 111.0
C5-C6-C7: 110.8
C6-C7-C8: 111.0
C7-C8-C9: 111.0
C8-C9-C10: 111.4
C9-C10-C5: 110.9

## CN(C(=O)Nc1ncn[nH]1)c1nnsn1

bond: length (Å)
C1-N2: 1.464
N2-C3: 1.406
C3=O4: 1.218
C3-N5: 1.358
N5-C6: 1.383
C6:N7: 1.316
N7:C8: 1.363
C8:N9: 1.317
N9:N10: 1.359
N2-C11: 1.374
C11:N12: 1.375
N12:N13: 1.295
N13:S14: 1.640
S14:N15: 1.614
N10:C6: 1.338
N15:C11: 1.324

angle: value (degrees)
C1-N2-C3: 117.2
C1-N2-C11: 115.6
C3-N2-C11: 127.2
N2-C3-O4: 120.1
N2-C3-N5: 117.1
O4-C3-N5: 122.8
C3-N5-C6: 122.6
N5-C6-N7: 123.1
N5-C6-N10: 125.7
N7-C6-N10: 111.2
C6-N7-C8: 101.8
N7-C8-N9: 115.6
C8-N9-N10: 102.0
N9-N10-C6: 109.5

## c1nc(C2CC2)cs1

bond: length (Å)
C1:N2: 1.302
N2:C3: 1.377
C3-C4: 1.476
C4-C5: 1.508
C5-C6: 1.497
C3:C7: 1.369
C7:S8: 1.708
S8:C1: 1.715
C6-C4: 1.508

angle: value (degrees)
N2-C1-S8: 115.3
C1-N2-C3: 110.6
N2-C3-C4: 118.6
N2-C3-C7: 114.6
C4-C3-C7: 126.8
C3-C4-C5: 119.8
C3-C4-C6: 119.9
C5-C4-C6: 59.5
C4-C5-C6: 60.2
C5-C6-C4: 60.2
C3-C7-S8: 110.3
C7-S8-C1: 89.2